Vibrations, calculated (isolated molecules, harmonic):

CCC/N=C\Oc1ccccc1, C10H13NO:

Vibrational wavenumbers, cm⁻¹: 12, 42, 56, 106, 150, 170, 213, 279, 313, 392, 418, 434, 499, 517, 554, 622, 703, 712, 769, 779, 843, 864, 893, 916, 921, 943, 959, 983, 1003, 1019, 1044, 1089, 1095, 1114, 1122, 1164, 1172, 1187, 1258, 1276, 1309, 1321, 1351, 1375, 1395, 1407, 1417, 1482, 1490, 1491, 1506, 1517, 1530, 1641, 1646, 1737, 3014, 3034, 3039, 3061, 3083, 3110, 3122, 3156, 3187, 3194, 3202, 3209, 3216
Zero-point energy: 132.7 kcal/mol
Entropy at 298.15 K (vibrations below 60 cm^-1 counted as 60): 448.0 J/(mol K)
Rotational constants (GHz): 3.044, 0.364, 0.342

C=C[C@H](OC/C=C/c1ccc(Cl)cc1)C(N)=O, C13H14ClNO2:

Vibrational wavenumbers, cm⁻¹: 23, 28, 32, 54, 70, 92, 120, 142, 168, 186, 225, 256, 282, 310, 336, 353, 373, 380, 414, 458, 467, 508, 531, 577, 597, 621, 644, 660, 710, 732, 742, 792, 837, 853, 875, 931, 936, 949, 964, 978, 982, 1000, 1006, 1028, 1033, 1057, 1100, 1120, 1123, 1132, 1173, 1198, 1228, 1286, 1288, 1310, 1314, 1318, 1323, 1345, 1364, 1398, 1412, 1435, 1442, 1498, 1531, 1604, 1614, 1644, 1691, 1712, 1770, 3014, 3026, 3070, 3152, 3156, 3161, 3180, 3189, 3190, 3212, 3214, 3250, 3600, 3742
Zero-point energy: 154.2 kcal/mol
Entropy at 298.15 K (vibrations below 60 cm^-1 counted as 60): 555.3 J/(mol K)
Rotational constants (GHz): 1.013, 0.151, 0.138

C=C[C@H](OC/C=C\c1ccc(Cl)cc1)C(N)=O, C13H14ClNO2:

Vibrational wavenumbers, cm⁻¹: 9, 21, 38, 48, 62, 85, 124, 141, 185, 207, 236, 263, 278, 301, 321, 348, 374, 405, 418, 459, 468, 525, 556, 581, 603, 624, 642, 664, 698, 721, 739, 762, 815, 844, 861, 926, 947, 964, 969, 984, 985, 1000, 1017, 1028, 1035, 1076, 1086, 1107, 1121, 1124, 1161, 1198, 1210, 1251, 1288, 1310, 1311, 1319, 1332, 1364, 1383, 1402, 1424, 1442, 1449, 1504, 1531, 1604, 1610, 1644, 1691, 1694, 1768, 3017, 3048, 3099, 3146, 3157, 3166, 3184, 3190, 3191, 3214, 3215, 3250, 3605, 3749
Zero-point energy: 154.3 kcal/mol
Entropy at 298.15 K (vibrations below 60 cm^-1 counted as 60): 554.1 J/(mol K)
Rotational constants (GHz): 0.825, 0.175, 0.166

C[C@H](C[C@@H]1CO1)OC(=O)CCCO, C9H16O4:

Vibrational wavenumbers, cm⁻¹: 29, 69, 78, 94, 121, 132, 142, 170, 208, 225, 252, 269, 335, 356, 404, 440, 466, 481, 508, 557, 594, 615, 788, 798, 857, 866, 880, 914, 928, 950, 971, 987, 1046, 1055, 1089, 1101, 1116, 1124, 1164, 1169, 1176, 1195, 1205, 1226, 1272, 1284, 1294, 1313, 1316, 1370, 1386, 1398, 1408, 1417, 1423, 1424, 1457, 1464, 1469, 1483, 1496, 1508, 1516, 1535, 1784, 3032, 3043, 3046, 3049, 3059, 3078, 3086, 3095, 3102, 3115, 3116, 3127, 3136, 3159, 3213, 3802
Zero-point energy: 156.4 kcal/mol
Entropy at 298.15 K (vibrations below 60 cm^-1 counted as 60): 492.5 J/(mol K)
Rotational constants (GHz): 0.905, 0.697, 0.527

NC(=O)[C@H]1O[C@@H]2OCC[C@H]2[C@](S)(CCc2ccccc2)O1, C15H19NO4S:

Vibrational wavenumbers, cm⁻¹: 24, 47, 54, 62, 86, 92, 122, 130, 141, 168, 193, 197, 209, 249, 282, 303, 313, 332, 383, 403, 413, 424, 433, 459, 494, 499, 503, 549, 569, 593, 628, 630, 668, 678, 708, 714, 750, 760, 784, 850, 861, 864, 898, 915, 924, 935, 946, 958, 990, 993, 1006, 1010, 1018, 1038, 1049, 1054, 1079, 1090, 1100, 1112, 1142, 1151, 1172, 1174, 1189, 1200, 1204, 1210, 1217, 1233, 1248, 1301, 1303, 1318, 1328, 1344, 1353, 1370, 1375, 1377, 1385, 1398, 1400, 1436, 1442, 1471, 1483, 1495, 1501, 1533, 1534, 1608, 1630, 1652, 1779, 2704, 3003, 3041, 3055, 3056, 3056, 3080, 3094, 3096, 3107, 3112, 3130, 3166, 3168, 3185, 3194, 3207, 3603, 3745
Zero-point energy: 205.1 kcal/mol
Entropy at 298.15 K (vibrations below 60 cm^-1 counted as 60): 593.7 J/(mol K)
Rotational constants (GHz): 0.560, 0.203, 0.182

CC(O)(O)CCl, C3H7ClO2:

Vibrational wavenumbers, cm⁻¹: 121, 204, 207, 302, 323, 370, 440, 451, 524, 580, 767, 813, 914, 960, 982, 1084, 1128, 1251, 1256, 1273, 1296, 1404, 1463, 1485, 1500, 1501, 3065, 3106, 3154, 3158, 3179, 3792, 3794
Zero-point energy: 65.5 kcal/mol
Entropy at 298.15 K (vibrations below 60 cm^-1 counted as 60): 343.9 J/(mol K)
Rotational constants (GHz): 5.084, 1.809, 1.809